Calculated positions (bohr) and forces (hartree/bohr, ±0.00018), one bond to hydrogen stretched or pressed. Atoms in the order of the SMILES, hydrogens last

molecule,bond,relaxed length (bohr),length (bohr),"force on H, away from its neighbour (hartree/bohr)",energy above the relaxed shape (hartree)
CO/C(Cc1ccc(C#N)cc1)=N\CCCO,C11–H25,2.041,2.244,-0.0545,0.0061
COCCC(=O)C(=O)Cc1ccc(C)cc1,C9–H25,2.056,1.893,0.0724,0.0054

# CO/C(Cc1ccc(C#N)cc1)=N\CCCO

atom x y z Fx Fy Fz
C1 -2.549 1.744 -4.650 -0.0005 0.0003 -0.0002
O2 -2.973 0.047 -2.604 0.0000 0.0001 0.0006
C3 -2.262 0.727 -0.239 -0.0001 -0.0004 -0.0005
C4 -0.547 2.961 0.119 -0.0001 0.0008 -0.0001
C5 2.127 2.443 -0.748 0.0007 -0.0005 -0.0002
C6 3.263 0.116 -0.250 -0.0001 0.0000 0.0002
C7 5.729 -0.355 -1.000 -0.0010 0.0005 0.0001
C8 7.092 1.516 -2.264 0.0023 0.0009 -0.0011
C9 9.639 1.038 -3.060 -0.0005 0.0000 0.0002
N10 11.692 0.656 -3.713 0.0005 -0.0001 -0.0001
C11 5.981 3.854 -2.763 0.0259 0.0361 -0.0242
C12 3.510 4.299 -2.008 0.0004 0.0015 -0.0007
N13 -2.932 -0.589 1.648 -0.0002 -0.0001 0.0000
C14 -4.527 -2.801 1.193 0.0000 0.0000 -0.0004
C15 -5.532 -3.850 3.672 0.0002 -0.0007 -0.0002
C16 -3.455 -4.547 5.534 -0.0008 0.0003 0.0004
O17 -2.255 -2.402 6.589 0.0003 0.0002 -0.0003
H18 -3.226 0.767 -6.320 0.0001 0.0001 0.0001
H19 -3.626 3.482 -4.400 0.0003 -0.0002 0.0000
H20 -0.551 2.175 -4.874 0.0002 0.0000 0.0001
H21 -1.282 4.621 -0.857 0.0003 -0.0004 0.0003
H22 -0.554 3.369 2.136 -0.0001 0.0000 -0.0002
H23 2.207 -1.329 0.739 0.0001 0.0000 0.0000
H24 6.603 -2.157 -0.613 0.0003 -0.0002 0.0000
H25 7.155 5.438 -3.835 -0.0284 -0.0386 0.0260
H26 2.648 6.111 -2.401 -0.0002 0.0001 0.0000
H27 -3.397 -4.244 0.232 -0.0002 0.0002 0.0001
H28 -6.080 -2.322 -0.081 0.0001 0.0000 0.0001
H29 -6.656 -5.532 3.253 0.0002 0.0003 0.0002
H30 -6.782 -2.471 4.559 -0.0001 0.0001 0.0002
H31 -2.072 -5.773 4.594 0.0002 -0.0001 -0.0003
H32 -4.246 -5.609 7.110 0.0001 0.0000 -0.0002
H33 -2.034 -1.231 5.203 -0.0001 -0.0002 0.0004

# COCCC(=O)C(=O)Cc1ccc(C)cc1

atom x y z Fx Fy Fz
C1 -0.261 2.848 3.322 0.0000 0.0006 -0.0003
O2 1.117 0.576 3.497 0.0003 -0.0005 0.0003
C3 0.000 -1.137 5.207 -0.0005 0.0003 -0.0002
C4 1.516 -3.566 5.061 -0.0003 -0.0001 -0.0004
C5 1.838 -4.374 2.350 0.0009 -0.0001 -0.0002
O6 3.864 -4.796 1.377 -0.0012 0.0001 -0.0001
C7 -0.582 -4.796 0.801 -0.0011 0.0006 0.0005
O8 -2.523 -5.334 1.888 -0.0001 -0.0001 0.0005
C9 -0.358 -4.521 -2.025 -0.0578 0.0296 0.0210
C10 -0.321 -1.738 -2.671 -0.0016 0.0001 0.0007
C11 -2.578 -0.398 -2.847 0.0003 0.0009 -0.0004
C12 -2.565 2.177 -3.381 -0.0005 -0.0003 0.0002
C13 -0.304 3.475 -3.733 0.0002 0.0003 -0.0001
C14 -0.275 6.261 -4.284 0.0003 -0.0003 0.0002
C15 1.952 2.121 -3.536 0.0004 0.0005 -0.0001
C16 1.950 -0.447 -3.006 -0.0002 -0.0009 0.0001
H17 0.692 4.031 1.941 -0.0001 -0.0001 0.0002
H18 -2.194 2.492 2.682 -0.0001 0.0000 0.0001
H19 -0.320 3.822 5.145 -0.0001 -0.0001 -0.0001
H20 0.034 -0.379 7.133 0.0001 0.0001 0.0000
H21 -1.973 -1.479 4.684 0.0003 0.0000 0.0001
H22 0.520 -5.049 6.088 0.0001 -0.0001 0.0002
H23 3.395 -3.315 5.853 0.0001 -0.0001 0.0001
H24 -1.982 -5.451 -2.877 -0.0006 0.0006 0.0005
H25 1.245 -5.346 -2.602 0.0613 -0.0312 -0.0225
H26 -4.356 -1.374 -2.578 0.0000 -0.0001 0.0001
H27 -4.339 3.185 -3.530 0.0002 -0.0001 0.0000
H28 0.553 7.316 -2.718 0.0000 -0.0001 -0.0001
H29 -2.178 6.973 -4.590 -0.0005 0.0002 0.0000
H30 0.842 6.673 -5.963 0.0001 0.0000 0.0000
H31 3.734 3.090 -3.802 -0.0001 0.0000 0.0000
H32 3.717 -1.462 -2.834 0.0001 0.0002 0.0000